Geometry, calculated (gas phase, Å, at the energy minimum)

**C#C[C@]1(C(=O)OCCC)SCCC[C@@H]1C(=C)C(=O)O, C14H18O4S**

Rotational constants (GHz): 0.411, 0.301, 0.213

37
C#C[C@]1(C(=O)OCCC)SCCC[C@@H]1C(=C)C(=O)O C14H18O4S
C -1.1535 0.2367 -3.0099
C 0.8920 -1.1423 1.0016
H 0.9613 -0.2291 3.4771
C -0.4700 -1.0725 -3.3391
C -1.0777 -1.6993 -4.5861
H 2.5889 3.2413 -0.3160
C -0.6929 2.7105 2.6751
S -1.6226 2.1486 1.2322
O 1.5245 -3.4221 1.2684
H -2.2169 0.0899 -2.8305
H 1.6122 1.0932 2.5140
H 1.7860 -0.1826 -0.6591
C 0.6898 0.5857 2.8072
H 1.3617 -4.1751 1.8491
H -0.9892 -1.0337 -5.4451
H -0.5727 -1.7470 -2.4889
H -0.9109 -0.4679 1.8486
C 0.0423 -0.0244 1.5583
O -0.5625 0.8512 -1.8465
C 0.8204 1.8985 0.1422
H -1.0128 0.9673 -3.8029
H -1.3855 3.3577 3.2123
C 1.6835 -1.0849 -0.0748
H 0.1491 3.3166 2.3380
O 0.1087 -2.5483 2.7614
H -1.1084 1.0073 3.9050
C -0.3161 1.0627 0.5173
H 0.2890 1.9494 4.4170
O -1.8566 -0.4446 -0.5399
H 2.2448 -1.9537 -0.3825
C -1.0045 0.3928 -0.6768
H -2.1353 -1.9150 -4.4364
H 0.5952 -0.8867 -3.4862
C 0.7867 -2.4116 1.7728
H -0.5784 -2.6332 -4.8349
C -0.2332 1.5508 3.5443
C 1.7636 2.6140 -0.0862

**C#C[C@]1(C(=O)OCS)C[C@H](OC)[C@H]2CCC[C@](O)(C=O)[C@@H]21, C15H20O5S**

Rotational constants (GHz): 0.344, 0.238, 0.185

41
C#C[C@]1(C(=O)OCS)C[C@H](OC)[C@H]2CCC[C@](O)(C=O)[C@@H]21 C15H20O5S
H -1.6722 -2.2808 2.1157
C -0.5635 -1.8856 0.6035
C 0.1542 1.6886 3.7427
H -0.3837 -0.6052 -1.9348
H 1.8376 -1.4594 -2.5851
C -1.8355 -2.3218 -0.1026
C -3.2867 0.3806 -0.7705
H 0.4451 2.4569 0.2029
C -1.0380 1.1562 1.8037
C -2.2170 0.5368 -0.2391
H 1.9079 1.1146 -1.0153
H -1.8563 -2.2741 -1.1991
H 0.1249 -3.9300 0.5173
H 1.3518 3.7083 3.6419
H 0.8991 3.4394 -2.4156
C 1.0230 -2.8870 -1.1687
O -2.7570 -2.7953 0.5215
H 2.4739 2.6472 -2.6450
C -0.8924 0.7286 0.3491
H 0.2257 -3.1730 -1.8592
H 1.3672 2.8505 -4.0222
H 0.8631 -0.3732 0.8283
H -0.7148 1.2863 4.2537
O -2.0652 1.4277 2.3576
C 1.5351 -1.4954 -1.5383
C -0.0902 1.7922 -0.4719
C 0.4647 -0.4573 -1.2579
H 2.4185 -1.2626 -0.9345
S 0.0563 3.4813 3.8832
C 0.5172 -2.9411 0.2743
O 0.1764 1.2329 2.3931
O -0.8082 -1.8617 1.9908
C 1.4249 2.6485 -2.9571
O 0.8334 1.3861 -2.7387
C -0.0098 -0.5309 0.1863
C 0.8791 0.9997 -1.3849
H 1.0698 1.3231 4.1906
H 1.3410 -2.7452 0.9648
H -4.2421 0.2331 -1.2101
H 1.8155 -3.6252 -1.2942
H -0.7725 2.3860 -1.0762

**C#C[C@]1(C(=O)OCS)C[C@H](OC)[C@@H]2CCC[C@](O)(C=O)[C@@H]21, C15H20O5S**

Rotational constants (GHz): 0.352, 0.247, 0.181

41
C#C[C@]1(C(=O)OCS)C[C@H](OC)[C@@H]2CCC[C@](O)(C=O)[C@@H]21 C15H20O5S
O 2.2122 1.7797 -1.3088
H -2.8050 1.9578 2.7978
C -2.2493 1.1776 3.3270
H -0.8219 -1.4163 -3.4076
H 2.7766 4.2327 -0.9104
C 1.1921 -0.9928 -2.6033
C 0.8042 0.4298 0.1403
O 1.0256 -0.8574 -3.7950
H -2.8341 0.8345 4.1752
H -1.6726 -2.3891 1.7252
H 2.1709 -0.8213 -2.1374
H 0.5125 0.1935 2.2808
C 2.0156 -0.3393 0.4238
H 0.8909 3.5085 -2.3476
O -2.0305 0.0605 2.4930
H 0.2331 1.8450 1.7262
H 1.3596 -2.6453 -0.4981
H -1.6051 -3.3501 -0.5865
O -1.0991 -1.6202 -2.5023
C 0.0500 -1.4223 -1.7023
H -0.3925 -4.1044 0.4388
C -0.6789 -3.1671 -0.0390
C 0.0913 0.7966 1.4786
H 3.9155 -1.4479 0.9716
C -1.3360 -0.7845 0.3434
H -2.3028 -0.9375 -0.1376
C -1.3802 0.4039 1.2936
C 0.5241 3.7895 -1.3661
C -0.9071 -2.0871 1.0125
H -1.3096 1.6010 3.6907
H 0.5318 -3.4953 -1.8062
H 0.0144 -1.9369 1.5816
C 0.4090 -2.7472 -1.0215
H -1.9201 1.2291 0.8100
C 1.2058 1.6655 -0.6600
O 0.2485 2.6095 -0.6014
H -0.4254 4.3071 -1.4407
C 3.0258 -0.9238 0.7235
H -0.7989 0.4632 -1.2960
C -0.3174 -0.3120 -0.6963
S 1.6768 4.9126 -0.5697